Computed reaction enthalpies from bond strengths (gas phase, 298.15 K, bond dissociation enthalpies in kJ/mol, ±1.8 kJ/mol):

CC(C)CCN + Br (hydrogen bromide) -> NBr + CCC(C)C
Broken: N-C in CC(C)CCN 356, Br-H in Br (hydrogen bromide) 365
Formed: N-Br in NBr 218, C-H in CCC(C)C 423
ΔH = 721 - 641 = 80 kJ/mol

CC(C)N + OO (hydrogen peroxide) -> CO (methanol) + CC(N)O
Broken: C-C in CC(C)N 348, O-O in OO (hydrogen peroxide) 210
Formed: C-O in CO (methanol) 384, C-O in CC(N)O 394
ΔH = 558 - 778 = -220 kJ/mol

CC(N)C(C)(C)C + S (hydrogen sulfide) -> CC(C)(C)S + CCN (ethylamine)
Broken: C-C in CC(N)C(C)(C)C 327, S-H in S (hydrogen sulfide) 380
Formed: C-S in CC(C)(C)S 305, C-H in CCN (ethylamine) 384
ΔH = 707 - 689 = 18 kJ/mol